**Vibrations, computed (isolated molecules, harmonic)**

CCc1cc2cnccc2cc1C[C@]1(S[C@H]2N[C@@H]2F)C[C@@H](Cl)O1, C17H18ClFN2OS:

Harmonic vibrations (cm^-1): 20, 22, 34, 60, 64, 74, 86, 92, 103, 138, 175, 181, 197, 210, 248, 267, 277, 298, 318, 338, 349, 371, 400, 410, 424, 460, 478, 480, 489, 535, 558, 572, 632, 655, 667, 690, 731, 767, 773, 794, 798, 810, 822, 847, 854, 876, 894, 899, 914, 930, 938, 953, 980, 988, 997, 1007, 1022, 1039, 1053, 1054, 1061, 1079, 1091, 1128, 1134, 1156, 1161, 1174, 1200, 1220, 1232, 1245, 1253, 1266, 1276, 1292, 1294, 1295, 1307, 1313, 1318, 1350, 1352, 1369, 1380, 1413, 1422, 1440, 1448, 1475, 1478, 1494, 1502, 1506, 1524, 1534, 1611, 1629, 1679, 3036, 3060, 3063, 3105, 3105, 3118, 3122, 3123, 3135, 3146, 3155, 3162, 3172, 3173, 3179, 3194, 3197, 3512
Zero-point energy: 849.1 kJ/mol
Entropy at 298.15 K (vibrations below 60 cm^-1 counted as 60): 635.9 J/(mol K)
Rotational constants (GHz): 0.380, 0.129, 0.112

CCc1cc2ncc(C(=O)O)nc2cn1, C10H9N3O2:

Harmonic vibrations (cm^-1): 45, 56, 79, 130, 151, 188, 216, 238, 297, 324, 368, 413, 436, 495, 514, 538, 565, 585, 634, 697, 706, 727, 778, 786, 798, 829, 846, 900, 930, 954, 980, 991, 1001, 1084, 1097, 1127, 1165, 1210, 1244, 1278, 1308, 1313, 1345, 1369, 1399, 1410, 1416, 1434, 1485, 1492, 1502, 1506, 1519, 1599, 1616, 1653, 1835, 3044, 3054, 3100, 3123, 3135, 3169, 3203, 3206, 3663
Zero-point energy: 480.3 kJ/mol
Entropy at 298.15 K (vibrations below 60 cm^-1 counted as 60): 461.6 J/(mol K)
Rotational constants (GHz): 1.990, 0.298, 0.265

CCc1cc[nH]c1C, C7H11N:

Harmonic vibrations (cm^-1): 26, 86, 148, 211, 224, 286, 379, 412, 453, 614, 634, 679, 704, 726, 786, 851, 915, 970, 982, 1041, 1062, 1083, 1096, 1124, 1193, 1266, 1290, 1315, 1366, 1410, 1416, 1448, 1487, 1493, 1497, 1502, 1510, 1515, 1531, 1644, 3030, 3033, 3037, 3073, 3086, 3110, 3116, 3132, 3240, 3273, 3686
Zero-point energy: 437.8 kJ/mol
Entropy at 298.15 K (vibrations below 60 cm^-1 counted as 60): 378.4 J/(mol K)
Rotational constants (GHz): 3.038, 1.805, 1.245

CCc1cc[nH]c1C(=O)N[C@]12C[C@H](OC)C[C@H]1CCN2, C15H23N3O2:

Harmonic vibrations (cm^-1): 20, 44, 57, 69, 80, 89, 118, 124, 153, 176, 180, 197, 209, 230, 258, 294, 327, 337, 344, 394, 407, 420, 443, 470, 484, 535, 579, 588, 612, 630, 660, 668, 706, 728, 749, 782, 794, 803, 839, 862, 864, 886, 900, 918, 920, 942, 963, 970, 980, 984, 998, 1042, 1068, 1076, 1081, 1091, 1095, 1108, 1130, 1140, 1164, 1176, 1184, 1188, 1194, 1205, 1231, 1237, 1251, 1254, 1277, 1288, 1300, 1309, 1320, 1337, 1342, 1349, 1363, 1367, 1377, 1386, 1421, 1445, 1454, 1472, 1482, 1485, 1490, 1497, 1499, 1504, 1507, 1509, 1517, 1522, 1524, 1547, 1600, 1687, 2975, 3002, 3016, 3034, 3036, 3051, 3058, 3061, 3062, 3076, 3079, 3099, 3110, 3114, 3118, 3120, 3132, 3135, 3241, 3271, 3549, 3636, 3651
Zero-point energy: 984.0 kJ/mol
Entropy at 298.15 K (vibrations below 60 cm^-1 counted as 60): 588.9 J/(mol K)
Rotational constants (GHz): 0.522, 0.253, 0.221

CCc1cc[nH]c1C(=O)N[C@]12C[C@H](OC)C[C@@H]1CCN2, C15H23N3O2:

Harmonic vibrations (cm^-1): 24, 39, 60, 71, 77, 112, 116, 129, 148, 162, 177, 199, 216, 225, 253, 282, 318, 344, 350, 384, 395, 421, 468, 499, 512, 544, 556, 581, 618, 635, 643, 663, 701, 725, 750, 791, 800, 804, 815, 834, 864, 882, 886, 912, 919, 936, 956, 963, 977, 997, 1030, 1044, 1053, 1070, 1082, 1093, 1098, 1109, 1136, 1152, 1167, 1176, 1178, 1186, 1216, 1223, 1232, 1242, 1250, 1255, 1272, 1277, 1295, 1299, 1304, 1330, 1345, 1349, 1369, 1383, 1390, 1413, 1415, 1445, 1457, 1479, 1484, 1485, 1501, 1502, 1502, 1504, 1512, 1515, 1517, 1529, 1530, 1555, 1598, 1688, 3003, 3015, 3031, 3034, 3035, 3038, 3053, 3065, 3067, 3071, 3073, 3083, 3111, 3116, 3117, 3121, 3129, 3139, 3240, 3271, 3551, 3615, 3650
Zero-point energy: 984.5 kJ/mol
Entropy at 298.15 K (vibrations below 60 cm^-1 counted as 60): 587.3 J/(mol K)
Rotational constants (GHz): 0.482, 0.277, 0.248

CCc1ccc(B(O)O)cc1C(=O)Nc1ccc(B(O)O)cc1, C15H17B2NO5:

Harmonic vibrations (cm^-1): 18, 22, 29, 49, 56, 64, 66, 84, 102, 114, 139, 174, 178, 192, 211, 247, 292, 298, 323, 350, 357, 376, 395, 407, 420, 440, 447, 480, 496, 497, 524, 533, 547, 558, 582, 602, 642, 658, 663, 673, 708, 712, 748, 752, 798, 800, 812, 838, 846, 866, 873, 927, 953, 954, 977, 978, 988, 1002, 1006, 1006, 1030, 1040, 1074, 1094, 1104, 1130, 1133, 1142, 1183, 1205, 1233, 1260, 1264, 1285, 1304, 1320, 1336, 1346, 1368, 1380, 1390, 1396, 1411, 1414, 1433, 1441, 1492, 1507, 1509, 1532, 1544, 1564, 1610, 1630, 1650, 1657, 1743, 3038, 3058, 3106, 3120, 3128, 3147, 3161, 3174, 3180, 3189, 3194, 3256, 3622, 3861, 3882, 3886, 3897
Zero-point energy: 824.8 kJ/mol
Entropy at 298.15 K (vibrations below 60 cm^-1 counted as 60): 655.2 J/(mol K)
Rotational constants (GHz): 0.468, 0.103, 0.089